Calculated conformers (isolated molecules, atoms numbered as in the SMILES, hydrogens last, ±0.004 eV)

OCCN1CCC[C@@H](O)C1

conformer: shape, ΔE (eV)
- 1: H11-O1-C2-C3 36°; O1-C2-C3-N4 -53°; C2-C3-N4-C5 -73°; C7-C8-O9-H23 84°; C3 on N4 equatorial; O9 on C8 axial; hydrogen bond O1-H···N4 2.25 Å, 0.000
- 2: H11-O1-C2-C3 34°; O1-C2-C3-N4 -51°; C2-C3-N4-C5 161°; C7-C8-O9-H23 -173°; C3 on N4 equatorial; O9 on C8 equatorial; hydrogen bond O1-H···N4 2.18 Å, 0.037
- 3: H11-O1-C2-C3 36°; O1-C2-C3-N4 -52°; C2-C3-N4-C5 159°; C7-C8-O9-H23 -58°; C3 on N4 equatorial; O9 on C8 equatorial; hydrogen bond O1-H···N4 2.20 Å, 0.040
- 4: H11-O1-C2-C3 176°; O1-C2-C3-N4 176°; C2-C3-N4-C5 -162°; C7-C8-O9-H23 83°; C3 on N4 equatorial; O9 on C8 axial; hydrogen bond O9-H···N4 2.28 Å, 0.109
- 5: H11-O1-C2-C3 66°; O1-C2-C3-N4 -174°; C2-C3-N4-C5 -72°; C7-C8-O9-H23 84°; C3 on N4 equatorial; O9 on C8 axial; hydrogen bond O9-H···N4 2.28 Å, 0.113

CC(=O)NCC(=N)OCCCO

- 1: C1-C2-N4-C5 0°; C2-N4-C5-C6 -85°; N4-C5-C6-N7 -3°; C5-C6-O8-C9 175°; C6-O8-C9-C10 98°; hydrogen bond O12-H···N7 1.97 Å, 0.000
- 2: C1-C2-N4-C5 179°; C2-N4-C5-C6 -80°; N4-C5-C6-N7 72°; C5-C6-O8-C9 178°; C6-O8-C9-C10 77°; hydrogen bond N7-H···O3 2.25 Å; hydrogen bond O12-H···N7 1.97 Å, 0.079
- 3: C1-C2-N4-C5 -178°; C2-N4-C5-C6 171°; N4-C5-C6-N7 120°; C5-C6-O8-C9 172°; C6-O8-C9-C10 -99°; hydrogen bond N4-H···O12 2.09 Å, 0.123
- 4: C1-C2-N4-C5 177°; C2-N4-C5-C6 -82°; N4-C5-C6-N7 80°; C5-C6-O8-C9 177°; C6-O8-C9-C10 81°, 0.138
- 5: C1-C2-N4-C5 5°; C2-N4-C5-C6 84°; N4-C5-C6-N7 -1°; C5-C6-O8-C9 -179°; C6-O8-C9-C10 179°, 0.152

C=C[C@@H](S/C=C/CN)C(N)=O

- 1: C1-C2-C3-S4 116°; C2-C3-S4-C5 179°; C3-S4-C5-C6 -138°; C5-C6-C7-N8 -118°; C6-C7-N8-H20 -63°, 0.000
- 2: C1-C2-C3-S4 116°; C2-C3-S4-C5 176°; C3-S4-C5-C6 -152°; C5-C6-C7-N8 112°; C6-C7-N8-H20 -54°, 0.008
- 3: C1-C2-C3-S4 110°; C2-C3-S4-C5 76°; C3-S4-C5-C6 133°; C5-C6-C7-N8 9°; C6-C7-N8-H20 -176°, 0.009
- 4: C1-C2-C3-S4 111°; C2-C3-S4-C5 64°; C3-S4-C5-C6 -145°; C5-C6-C7-N8 112°; C6-C7-N8-H20 -53°, 0.020
- 5: C1-C2-C3-S4 110°; C2-C3-S4-C5 72°; C3-S4-C5-C6 175°; C5-C6-C7-N8 124°; C6-C7-N8-H20 176°, 0.031

C=C[C@@H](S/C=C\CN)C(N)=O

- 1: C1-C2-C3-S4 105°; C2-C3-S4-C5 61°; C3-S4-C5-C6 98°; C5-C6-C7-N8 -112°; C6-C7-N8-H20 -75°; hydrogen bond N8-H···O11 2.16 Å, 0.000
- 2: C1-C2-C3-S4 18°; C2-C3-S4-C5 65°; C3-S4-C5-C6 133°; C5-C6-C7-N8 -31°; C6-C7-N8-H20 -165°; hydrogen bond N10-H···N8 2.10 Å, 0.026
- 3: C1-C2-C3-S4 117°; C2-C3-S4-C5 179°; C3-S4-C5-C6 -161°; C5-C6-C7-N8 139°; C6-C7-N8-H20 175°, 0.034
- 4: C1-C2-C3-S4 109°; C2-C3-S4-C5 69°; C3-S4-C5-C6 -151°; C5-C6-C7-N8 136°; C6-C7-N8-H20 176°, 0.039
- 5: C1-C2-C3-S4 109°; C2-C3-S4-C5 75°; C3-S4-C5-C6 168°; C5-C6-C7-N8 -140°; C6-C7-N8-H20 66°, 0.060

CC(C)C(=O)CCC(=O)CN

- 1: C1-C2-C4-O5 87°; C2-C4-C6-C7 168°; C4-C6-C7-C8 -63°; C6-C7-C8-O9 -30°; C7-C8-C10-N11 177°, 0.000
- 2: C1-C2-C4-O5 -91°; C2-C4-C6-C7 -164°; C4-C6-C7-C8 61°; C6-C7-C8-O9 27°; C7-C8-C10-N11 -176°, 0.000
- 3: C1-C2-C4-O5 87°; C2-C4-C6-C7 175°; C4-C6-C7-C8 64°; C6-C7-C8-O9 38°; C7-C8-C10-N11 -179°, 0.015
- 4: C1-C2-C4-O5 2°; C2-C4-C6-C7 162°; C4-C6-C7-C8 -62°; C6-C7-C8-O9 -20°; C7-C8-C10-N11 176°, 0.025
- 5: C1-C2-C4-O5 140°; C2-C4-C6-C7 -164°; C4-C6-C7-C8 62°; C6-C7-C8-O9 26°; C7-C8-C10-N11 -177°, 0.038

CN(c1ccc2nc3cn[nH]c3nc2c1)c1cnns1

- 1: C1-N2-C3-C4 151°; C1-N2-C16-C17 154°, 0.000
- 2: C1-N2-C3-C4 148°; C1-N2-C16-C17 -14°, 0.005
- 3: C1-N2-C3-C4 52°; C1-N2-C16-C17 -1°, 0.022
- 4: C1-N2-C3-C4 -55°; C1-N2-C16-C17 176°, 0.041